Relaxed molecules: calculated positions (bohr); atoms in the order of the SMILES, hydrogens last

CS[C@@H](O)C(=O)Cc1ccc(N)cc1:

atom x y z
C1 -3.639 -2.427 -1.595
S2 -4.558 0.613 -2.828
C3 -5.469 2.167 0.100
O4 -7.543 1.069 1.275
C5 -3.213 2.183 1.878
O6 -3.374 1.036 3.860
C7 -0.831 3.552 1.102
C8 1.276 1.713 0.526
C9 2.184 1.428 -1.925
C10 4.073 -0.306 -2.478
C11 5.101 -1.816 -0.575
N12 7.077 -3.484 -1.098
C13 4.200 -1.532 1.888
C14 2.311 0.208 2.425
H15 -1.860 -2.320 -0.564
H16 -5.134 -3.165 -0.398
H17 -3.409 -3.659 -3.220
H18 -5.894 4.102 -0.487
H19 -6.897 0.395 2.851
H20 -1.199 4.731 -0.542
H21 -0.310 4.764 2.687
H22 1.384 2.555 -3.433
H23 4.762 -0.489 -4.395
H24 7.219 -4.938 0.119
H25 7.141 -4.081 -2.902
H26 4.987 -2.675 3.390
H27 1.617 0.380 4.340

Bonds of each atom but hydrogen, with their lengths:
C1: S2 3.407, H15 2.059, H16 2.052, H17 2.052
S2: C1 3.407, C3 3.438
C3: S2 3.438, O4 2.624, C5 2.872, H18 2.066
O4: C3 2.624, H19 1.832
C5: C3 2.872, O6 2.296, C7 2.855
O6: C5 2.296
C7: C5 2.855, C8 2.855, H20 2.056, H21 2.062
C8: C7 2.855, C9 2.629, C14 2.635
C9: C8 2.629, C10 2.623, H22 2.046
C10: C9 2.623, C11 2.638, H23 2.045
C11: C10 2.638, N12 2.638, C13 2.638
N12: C11 2.638, H24 1.901, H25 1.901
C13: C11 2.638, C14 2.624, H26 2.045
C14: C8 2.635, C13 2.624, H27 2.044

C3 [C@@H]: H18, O4, C5 clockwise seen from S2

[N-]=[N+]=N/C=C/CF:

atom x y z
N1 -2.191 -5.289 4.595
N2 -2.206 -3.851 3.011
N3 -2.497 -2.365 1.229
C4 -0.400 -0.809 0.696
C5 -0.491 0.886 -1.164
C6 1.690 2.560 -1.721
F7 2.648 2.036 -4.116
H8 1.268 -1.046 1.863
H9 -2.175 1.060 -2.307
H10 3.211 2.280 -0.363
H11 1.141 4.544 -1.726

Bonds of each atom but hydrogen, with their lengths:
N1: N2 2.139
N2: N1 2.139, N3 2.338
N3: N2 2.338, C4 2.665
C4: N3 2.665, C5 2.518, H8 2.049
C5: C4 2.518, C6 2.805, H9 2.043
C6: C5 2.805, F7 2.632, H10 2.058, H11 2.059
F7: C6 2.632

C4=C5 E: N3 and C6 on opposite sides

C#CC[C@@H](O)[S@](C)=O:

atom x y z
C1 -2.924 -4.425 1.791
C2 -2.665 -2.637 0.407
C3 -2.257 -0.469 -1.251
C4 0.485 -0.224 -2.055
O5 0.818 2.023 -3.365
S6 2.804 -0.221 0.569
C7 1.309 2.101 2.535
O8 4.962 1.113 -0.683
H9 -3.172 -6.007 3.001
H10 -2.840 1.272 -0.320
H11 -3.402 -0.652 -2.955
H12 1.067 -1.869 -3.167
H13 2.628 2.370 -3.282
H14 -0.319 1.265 3.474
H15 2.721 2.645 3.923
H16 0.786 3.719 1.379

Bonds of each atom but hydrogen, with their lengths:
C1: C2 2.276, H9 2.007
C2: C1 2.276, C3 2.760
C3: C2 2.760, C4 2.868, H10 2.059, H11 2.061
C4: C3 2.868, O5 2.622, S6 3.502, H12 2.069
O5: C4 2.622, H13 1.845
S6: C4 3.502, C7 3.390, O8 2.829
C7: S6 3.390, H14 2.057, H15 2.053, H16 2.056
O8: S6 2.829

C4 [C@@H]: H12, O5, S6 clockwise seen from C3

CP(C)COC(=S)CC#N:

atom x y z
C1 3.087 1.209 3.180
P2 3.588 -1.493 1.070
C3 3.334 0.105 -1.993
C4 0.439 -2.978 1.273
O5 -1.619 -1.238 0.826
C6 -2.891 -1.309 -1.324
S7 -2.634 -3.326 -3.629
C8 -4.787 0.844 -1.343
C9 -3.559 3.258 -0.785
N10 -2.539 5.143 -0.365
H11 4.749 2.422 3.089
H12 1.429 2.313 2.663
H13 2.897 0.546 5.121
H14 1.694 1.347 -2.094
H15 5.029 1.246 -2.254
H16 3.247 -1.283 -3.510
H17 0.300 -4.549 -0.046
H18 0.159 -3.663 3.193
H19 -6.212 0.479 0.100
H20 -5.705 0.931 -3.175

Bonds of each atom but hydrogen, with their lengths:
C1: P2 3.465, H11 2.060, H12 2.058, H13 2.060
P2: C1 3.465, C3 3.464, C4 3.487
C3: P2 3.464, H14 2.060, H15 2.060, H16 2.058
C4: P2 3.487, O5 2.732, H17 2.056, H18 2.058
O5: C4 2.732, C6 2.499
C6: O5 2.499, S7 3.074, C8 2.869
S7: C6 3.074
C8: C6 2.869, C9 2.765, H19 2.061, H20 2.051
C9: C8 2.765, N10 2.184
N10: C9 2.184

C=C[C@@H](Cl)CCC(C)C:

atom x y z
C1 4.067 -4.871 1.712
C2 1.569 -4.650 1.518
C3 0.244 -4.152 -0.917
Cl4 -1.813 -6.797 -1.584
C5 -1.329 -1.748 -0.893
C6 0.312 0.602 -0.612
C7 -1.144 3.079 -0.891
C8 -3.150 3.383 1.153
C9 0.680 5.306 -0.837
H10 5.272 -4.734 0.066
H11 4.967 -5.194 3.515
H12 0.371 -4.804 3.173
H13 1.597 -4.116 -2.466
H14 -2.400 -1.651 -2.654
H15 -2.700 -1.884 0.641
H16 1.257 0.584 1.227
H17 1.810 0.546 -2.036
H18 -2.089 3.057 -2.732
H19 -2.276 3.311 3.022
H20 -4.106 5.198 0.975
H21 -4.581 1.909 1.062
H22 -0.315 7.090 -1.105
H23 2.107 5.141 -2.314
H24 1.654 5.392 0.980

Bonds of each atom but hydrogen, with their lengths:
C1: C2 2.515, H10 2.045, H11 2.041
C2: C1 2.515, C3 2.817, H12 2.049
C3: C2 2.817, Cl4 3.416, C5 2.873, H13 2.057
Cl4: C3 3.416
C5: C3 2.873, C6 2.880, H14 2.063, H15 2.062
C6: C5 2.880, C7 2.887, H16 2.068, H17 2.068
C7: C6 2.887, C8 2.880, C9 2.879, H18 2.069
C8: C7 2.880, H19 2.065, H20 2.059, H21 2.056
C9: C7 2.879, H22 2.060, H23 2.060, H24 2.063

C3 [C@@H]: H13, Cl4, C5 clockwise seen from C2

CC(=O)Nc1ccc(B(O)O)cc1:

atom x y z
C1 -2.319 -4.258 6.852
C2 -2.380 -3.367 4.140
O3 -3.905 -4.179 2.630
N4 -0.546 -1.629 3.557
C5 -0.050 -0.458 1.231
C6 1.894 1.331 1.183
C7 2.496 2.576 -1.035
C8 1.186 2.091 -3.285
B9 1.898 3.543 -5.749
O10 3.814 5.260 -5.643
O11 0.716 3.215 -8.023
C12 -0.742 0.290 -3.184
C13 -1.383 -0.989 -0.980
H14 -1.343 -2.956 8.110
H15 -4.252 -4.520 7.489
H16 -1.369 -6.082 6.921
H17 0.575 -1.087 4.989
H18 2.929 1.743 2.900
H19 4.001 3.959 -1.037
H20 4.092 6.046 -7.254
H21 -0.613 1.989 -7.985
H22 -1.816 -0.164 -4.868
H23 -2.882 -2.361 -0.954

Bonds of each atom but hydrogen, with their lengths:
C1: C2 2.855, H14 2.057, H15 2.052, H16 2.058
C2: C1 2.855, O3 2.295, N4 2.593
O3: C2 2.295
N4: C2 2.593, C5 2.651, H17 1.898
C5: N4 2.651, C6 2.642, C13 2.636
C6: C5 2.642, C7 2.614, H18 2.047
C7: C6 2.614, C8 2.648, H19 2.044
C8: C7 2.648, B9 2.947, C12 2.640
B9: C8 2.947, O10 2.575, O11 2.584
O10: B9 2.575, H20 1.814
O11: B9 2.584, H21 1.809
C12: C8 2.640, C13 2.628, H22 2.048
C13: C5 2.636, C12 2.628, H23 2.032

CC(=O)Cc1cc(C(N)=O)n[nH]1:

atom x y z
C1 6.453 3.757 0.150
C2 4.452 1.913 0.958
O3 4.122 1.363 3.158
C4 2.928 0.719 -1.157
C5 0.377 -0.256 -0.453
C6 -1.755 -0.574 -1.913
C7 -3.544 -1.627 -0.257
C8 -6.183 -2.339 -0.870
N9 -7.487 -3.356 1.082
O10 -7.058 -2.026 -2.977
N11 -2.604 -1.936 2.059
N12 -0.224 -1.112 1.885
H13 5.545 5.451 -0.595
H14 7.642 4.254 1.745
H15 7.590 2.958 -1.372
H16 2.739 2.057 -2.711
H17 4.110 -0.819 -1.878
H18 -2.018 -0.132 -3.877
H19 -6.677 -3.495 2.789
H20 -9.304 -3.815 0.818
H21 0.894 -0.988 3.419

Bonds of each atom but hydrogen, with their lengths:
C1: C2 2.839, H13 2.061, H14 2.051, H15 2.061
C2: C1 2.839, O3 2.292, C4 2.867
O3: C2 2.292
C4: C2 2.867, C5 2.820, H16 2.059, H17 2.069
C5: C4 2.820, C6 2.603, N12 2.561
C6: C5 2.603, C7 2.655, H18 2.030
C7: C6 2.655, C8 2.801, N11 2.519
C8: C7 2.801, N9 2.558, O10 2.303
N9: C8 2.558, H19 1.895, H20 1.893
O10: C8 2.303
N11: C7 2.519, N12 2.525
N12: C5 2.561, N11 2.525, H21 1.902

COc1ccc(C/C(CC#N)=N\O)cc1:

atom x y z
C1 5.204 6.450 2.179
O2 3.678 5.970 0.037
C3 2.012 4.025 0.211
C4 1.721 2.498 2.330
C5 -0.057 0.547 2.289
C6 -1.548 0.103 0.180
C7 -3.421 -2.046 0.102
C8 -2.480 -4.142 -1.565
C9 0.058 -5.305 -0.992
C10 0.240 -6.117 1.647
N11 0.347 -6.699 3.750
N12 -3.566 -5.041 -3.523
O13 -5.860 -3.826 -4.046
C14 -1.225 1.656 -1.936
C15 0.525 3.594 -1.929
H16 6.395 8.040 1.676
H17 4.052 6.944 3.818
H18 6.381 4.822 2.634
H19 2.843 2.790 4.006
H20 -0.265 -0.641 3.942
H21 -5.248 -1.410 -0.581
H22 -3.676 -2.805 2.004
H23 0.372 -6.909 -2.238
H24 1.544 -3.913 -1.320
H25 -6.434 -4.722 -5.513
H26 -2.370 1.335 -3.602
H27 0.777 4.806 -3.555

Bonds of each atom but hydrogen, with their lengths:
C1: O2 2.673, H16 2.049, H17 2.063, H18 2.060
O2: C1 2.673, C3 2.567
C3: O2 2.567, C4 2.628, C15 2.641
C4: C3 2.628, C5 2.640, H19 2.038
C5: C4 2.640, C6 2.621, H20 2.046
C6: C5 2.621, C7 2.852, C14 2.645
C7: C6 2.852, C8 2.839, H21 2.052, H22 2.064
C8: C7 2.839, C9 2.850, N12 2.413
C9: C8 2.850, C10 2.767, H23 2.055, H24 2.062
C10: C9 2.767, N11 2.185
N11: C10 2.185
N12: C8 2.413, O13 2.648
O13: N12 2.648, H25 1.812
C14: C6 2.645, C15 2.611, H26 2.047
C15: C3 2.641, C14 2.611, H27 2.044

C8=N12 E: C9 and O13 on opposite sides